A distorted molecule: calculated forces (eV/Å, ±0.009) and positions (Å); atoms in the order of the SMILES, hydrogens last

N#C/C=C/[C@H](C=O)c1ccc([N+](=O)[O-])cc1

Energy above the relaxed shape: 1.844 eV

N1: force (2.848, 0.346, 1.811); at (4.157, 1.226, 2.779)
C2: force (-2.991, -0.650, -1.982); at (3.189, 1.187, 2.195)
C3: force (-1.712, 4.226, 1.610); at (2.015, 0.954, 1.397)
C4: force (2.358, -1.805, 0.508); at (0.972, 1.889, 1.421)
C5: force (-0.837, -1.272, 0.332); at (-0.247, 1.742, 0.582)
C6: force (3.099, -0.392, 3.828); at (-1.523, 1.991, 1.404)
O7: force (-1.397, -0.096, -3.867); at (-1.400, 2.095, 2.660)
C8: force (1.746, 7.208, -0.965); at (-0.397, 0.372, -0.181)
C9: force (-0.684, -2.250, 0.905); at (-0.143, 0.369, -1.551)
C10: force (1.648, 6.255, -5.192); at (-0.280, -0.877, -2.156)
C11: force (-0.643, -6.323, -0.956); at (-0.655, -1.889, -1.460)
N12: force (-0.513, -1.255, 0.823); at (-0.769, -3.226, -2.235)
O13: force (0.578, 2.034, -0.810); at (-1.114, -4.256, -1.600)
O14: force (-0.094, 0.198, 0.535); at (-0.513, -3.218, -3.429)
C15: force (-1.191, 2.281, 4.190); at (-0.815, -1.941, -0.161)
C16: force (-1.108, -8.111, 2.010); at (-0.739, -0.630, 0.534)
H17: force (-0.149, -1.694, -1.222); at (2.030, 0.121, 0.795)
H18: force (-0.098, -0.773, -0.676); at (1.047, 2.760, 2.108)
H19: force (-0.025, 1.247, -1.175); at (-0.216, 2.485, -0.160)
H20: force (-1.228, 0.241, 0.062); at (-2.415, 1.947, 0.819)
H21: force (0.399, 0.898, -0.782); at (0.081, 1.261, -2.051)
H22: force (-0.044, -0.567, 1.183); at (-0.165, -0.878, -3.267)
H23: force (0.158, -0.156, 0.306); at (-1.150, -2.846, 0.306)
H24: force (-0.117, 0.412, -0.475); at (-0.837, -0.660, 1.623)